Tautomers (computed, isolated molecules, 298.15 K, from a machine-learned potential, ±1.7 kJ/mol):

tautomer A,tautomer B,ΔH (A to B) (kJ/mol),ΔG (A to B) (kJ/mol)
CC(O)=C1CCCCNC1,CC(=O)C1CCCCNC1,-39.9,-40.5
C=C(O)C1CCCCNC1,CC(=O)C1CCCCNC1,-39.0,-43.6
CC(O)=C1CCCN1,CC(=O)C1CCCN1,-31.9,-33.0
C=C(O)C1CCCN1,CC(=O)C1CCCN1,-41.0,-43.8
CC(O)=C1CCCN1C,CC(=O)C1CCCN1C,-36.4,-39.3
C=C(O)C1CCCN1C,CC(=O)C1CCCN1C,-33.9,-37.5
CC(O)=C1CCCNC1,CC(=O)C1CCCNC1,-53.4,-50.5
C=C(O)C1CCCNC1,CC(=O)C1CCCNC1,-37.4,-40.7
CC(O)=C1CCCOC1,CC(=O)C1CCCOC1,-50.1,-50.4
C=C(O)C1CCCOC1,CC(=O)C1CCCOC1,-46.1,-48.6
C=C(O)C1CCNC1(F)C(C)(C)C,CC(=O)C1CCNC1(F)C(C)(C)C,-41.1,-45.1
CC(O)=C1CCNC1(F)C(C)(C)C,CC(=O)C1CCNC1(F)C(C)(C)C,-37.0,-38.1
C=C(O)C1CCNC2CCCCSC2C1,CC(=O)C1CCNC2CCCCSC2C1,-56.0,-56.9
CC(O)=C1CCNC2CCCCSC2C1,CC(=O)C1CCNC2CCCCSC2C1,-42.6,-43.0
C=C(O)C1CCNCN1,CC(=O)C1CCNCN1,-37.6,-41.8
CC(O)=C1CCNCN1,CC(=O)C1CCNCN1,-23.7,-25.5